Calculated electron affinities of radicals (isolated molecules, 298.15 K, ±3 kJ/mol)

radical,anion,electron affinity (kJ/mol)
CN(C)CC=CC(=O)[CH]c1ccccc1,CN(C)CC=CC(=O)[CH-]c1ccccc1,221